Distorted molecules, computed positions (Å), displacements from the relaxed shape (Å), forces (eV/Å, ±0.009) and work on the way back, half of force times distance (eV). Atoms in the order of the SMILES, hydrogens last

CSCC(=O)/N=C\O

atom x y z dx dy dz Fx Fy Fz work
C1 -2.222 -0.217 -1.063 -0.012 0.074 0.034 2.034 -3.870 -1.725 0.185
S2 -0.865 0.524 -2.013 -0.064 0.043 -0.102 -0.409 -0.497 1.487 0.073
C3 -0.169 1.359 -0.561 -0.067 -0.027 -0.053 -2.708 1.325 -0.646 -0.090
C4 0.485 0.601 0.410 -0.033 0.201 -0.024 2.628 -9.259 5.160 1.036
O5 -0.009 -0.083 1.415 0.125 -0.026 0.038 -2.062 4.782 -2.883 0.246
N6 1.791 0.054 0.127 -0.032 0.011 0.010 1.641 0.710 -0.991 0.027
C7 2.370 -0.906 0.844 -0.017 -0.055 -0.015 -5.263 3.565 0.603 0.058
O8 1.711 -1.436 1.896 -0.163 0.049 0.008 16.873 -7.466 -2.290 1.567
H9 -2.902 0.509 -0.811 -0.005 0.045 -0.091 -1.465 1.479 1.142 0.015
H10 -1.804 -0.934 -0.264 0.085 0.003 0.020 -0.839 1.574 -0.913 0.042
H11 -2.658 -0.876 -1.847 0.053 0.010 0.009 -0.190 0.301 0.716 0.000
H12 -0.873 2.036 -0.099 0.008 0.081 -0.092 -0.508 -0.028 -0.025 0.002
H13 0.488 1.910 -1.079 -0.170 -0.133 -0.157 2.860 2.415 -1.255 0.305
H14 3.398 -1.074 0.653 -0.009 0.070 0.012 0.605 -0.980 0.136 0.036
H15 0.977 -1.132 2.012 0.021 -0.011 0.023 -13.196 5.950 1.485 0.154

Sum of the work: 3.658 eV. Energy above the relaxed shape: 3.374 eV

N#C[C@H](C=O)C[C@H]1CO1

atom x y z dx dy dz Fx Fy Fz work
N1 1.584 0.826 -2.688 -0.015 -0.127 -0.151 -4.465 0.041 4.703 0.324
C2 0.721 0.789 -1.814 0.005 -0.052 -0.014 3.549 -1.032 -4.057 -0.064
C3 -0.422 0.578 -0.836 -0.036 -0.156 0.005 5.322 5.478 1.747 0.519
C4 -1.085 1.923 -0.832 0.060 -0.135 -0.024 -2.060 1.851 2.481 0.217
O5 -1.456 2.493 0.221 0.033 -0.092 0.006 1.125 -1.405 -2.978 -0.074
C6 0.055 0.258 0.579 -0.033 -0.032 0.038 3.187 -0.765 -2.165 0.081
C7 0.584 -1.111 0.544 -0.080 -0.017 0.059 2.741 0.841 -4.231 0.242
C8 0.387 -2.013 1.544 0.049 0.082 0.048 0.700 -5.648 -0.769 0.233
O9 -0.520 -2.065 0.296 -0.228 0.058 0.086 2.645 0.226 0.742 0.263
H10 -1.050 -0.093 -1.138 0.034 -0.079 0.097 -3.527 -4.153 -2.089 -0.003
H11 -1.294 2.344 -1.832 0.077 -0.153 -0.039 0.037 0.179 0.323 0.019
H12 -0.741 0.290 1.190 0.027 -0.019 -0.022 -2.653 0.465 2.338 0.066
H13 0.930 0.790 0.937 0.104 -0.206 0.015 -0.440 1.173 -0.104 0.144
H14 1.681 -1.146 -0.057 0.088 0.060 0.006 -3.213 -0.416 1.073 0.151
H15 -0.218 -1.817 2.293 0.097 0.004 -0.021 -2.447 1.315 3.754 0.155
H16 0.961 -2.992 1.735 -0.063 -0.082 0.052 -0.502 1.849 -0.769 0.080

Sum of the work: 2.352 eV. Energy above the relaxed shape: 2.330 eV

C[C@@H]1C=C[C@H](C(F)(F)F)C=C1

atom x y z dx dy dz Fx Fy Fz work
C1 1.106 -1.194 -1.781 -0.107 0.086 0.006 4.309 -11.031 0.005 0.705
C2 0.644 -1.588 -0.418 -0.083 -0.211 -0.082 0.927 11.061 1.431 1.264
C3 -0.784 -1.126 -0.257 -0.018 0.154 0.017 0.680 -7.784 -2.979 0.631
C4 -1.529 -0.349 0.417 -0.097 -0.030 0.056 4.174 3.855 1.130 0.229
C5 -0.683 0.746 1.067 0.069 -0.036 -0.054 -5.920 2.118 -0.706 0.223
C6 -1.120 2.269 0.449 0.014 0.135 -0.095 -0.167 -9.186 2.886 0.758
F7 -2.370 2.395 0.693 0.093 0.086 0.138 -4.460 -0.160 -1.543 0.321
F8 -0.630 3.139 1.114 -0.028 0.004 -0.146 4.973 6.763 4.605 0.392
F9 -0.700 2.317 -0.720 0.023 0.030 -0.004 0.201 0.654 -5.108 -0.022
C10 0.674 0.591 1.197 -0.067 -0.043 0.042 7.743 -1.350 -2.372 0.280
C11 1.427 -0.366 0.434 0.039 -0.030 -0.079 -5.301 0.644 1.982 0.191
H12 2.359 -1.335 -1.792 0.065 0.071 0.049 -3.060 0.015 -0.012 0.099
H13 0.740 -2.141 -2.466 -0.008 -0.090 -0.065 0.788 2.774 0.719 0.151
H14 1.061 -0.319 -2.154 0.104 -0.012 0.048 -1.615 6.099 -2.228 0.174
H15 1.044 -2.395 0.015 0.022 -0.032 -0.026 0.461 -3.675 1.059 -0.050
H16 -1.223 -1.994 -0.742 0.100 0.052 0.059 -1.506 0.102 -0.338 0.083
H17 -2.538 -0.356 0.478 -0.024 -0.051 0.132 -2.851 0.048 0.021 -0.034
H18 -1.103 0.705 2.024 0.037 -0.108 -0.120 -0.676 1.005 2.040 0.189
H19 1.297 1.451 1.704 0.005 0.090 -0.034 -1.352 -1.877 -0.764 0.075
H20 2.424 -0.477 0.620 -0.045 -0.095 0.038 2.654 -0.074 0.174 0.053

Sum of the work: 5.712 eV. Energy above the relaxed shape: 5.851 eV

C=C[C@H](OC(=O)CC1CCC1)C(C)C

atom x y z dx dy dz Fx Fy Fz work
C1 2.558 -3.204 1.050 0.000 0.000 0.000 0.012 0.013 0.005 0.000
C2 1.500 -2.522 0.616 0.000 0.000 0.000 0.001 -0.005 0.001 0.000
C3 1.529 -1.055 0.340 0.000 0.000 0.000 0.028 0.023 0.002 0.000
O4 0.350 -0.505 0.978 0.000 0.000 0.000 -0.014 0.027 0.022 0.000
C5 0.435 0.783 1.359 0.000 0.000 0.000 0.029 -0.048 -0.015 0.000
O6 1.424 1.460 1.229 0.000 0.000 0.000 -0.007 0.010 -0.003 0.000
C7 -0.873 1.282 1.907 0.000 0.000 0.000 -0.004 0.025 -0.002 0.000
C8 -1.619 2.042 0.822 0.000 0.000 0.000 -0.087 -0.230 0.088 0.000
C9 -3.056 2.525 1.113 0.000 0.000 0.000 -0.027 -0.025 0.000 0.000
C10 -3.410 2.193 -0.354 0.000 0.000 0.000 -0.041 -0.165 0.073 0.000
C11 -2.179 1.260 -0.388 0.000 0.000 0.000 -0.851 -3.007 0.936 0.000
C12 1.508 -0.692 -1.149 0.000 0.000 0.000 -0.002 -0.033 0.005 0.000
C13 0.370 -1.375 -1.897 0.000 0.000 0.000 -0.029 0.015 0.019 0.000
C14 2.855 -1.007 -1.786 0.000 0.000 0.000 -0.017 0.002 0.007 0.000
H15 3.499 -2.708 1.254 0.000 0.000 0.000 -0.018 -0.007 -0.004 0.000
H16 2.512 -4.271 1.212 0.000 0.000 0.000 0.002 -0.001 0.001 0.000
H17 0.562 -3.030 0.426 0.000 0.000 0.000 -0.001 -0.002 -0.002 0.000
H18 2.406 -0.600 0.801 0.000 0.000 0.000 -0.008 -0.008 -0.008 0.000
H19 -1.475 0.443 2.254 0.000 0.000 0.000 -0.008 0.012 -0.014 0.000
H20 -0.655 1.944 2.744 0.000 0.000 0.000 0.008 0.004 0.009 0.000
H21 -1.007 2.877 0.476 0.000 0.000 0.000 0.018 -0.013 -0.056 0.000
H22 -3.558 1.842 1.800 0.000 0.000 0.000 0.013 0.008 -0.017 0.000
H23 -3.191 3.547 1.460 0.000 0.000 0.000 0.007 0.010 -0.002 0.000
H24 -3.267 3.059 -0.999 0.000 0.000 0.000 0.033 -0.023 -0.016 0.000
H25 -4.385 1.756 -0.556 0.000 0.000 0.000 0.005 0.022 -0.002 0.000
H26 -2.498 0.041 -0.037 -0.053 -0.203 0.058 0.960 3.597 -1.042 0.421
H27 -1.582 1.224 -1.297 0.000 0.000 0.000 -0.046 -0.212 0.041 0.000
H28 1.357 0.390 -1.183 0.000 0.000 0.000 0.003 0.021 -0.006 0.000
H29 0.301 -0.987 -2.912 0.000 0.000 0.000 0.002 0.008 -0.013 0.000
H30 -0.589 -1.208 -1.405 0.000 0.000 0.000 0.017 0.002 -0.003 0.000
H31 0.540 -2.449 -1.965 0.000 0.000 0.000 0.005 -0.021 -0.006 0.000
H32 3.664 -0.483 -1.278 0.000 0.000 0.000 0.010 0.003 0.000 0.000
H33 2.858 -0.701 -2.832 0.000 0.000 0.000 0.003 -0.003 -0.003 0.000
H34 3.061 -2.077 -1.747 0.000 0.000 0.000 0.004 0.000 0.001 0.000

Sum of the work: 0.421 eV. Energy above the relaxed shape: 0.516 eV

N#CC[C@H](O)C(=O)C[N+](=O)[O-]

atom x y z dx dy dz Fx Fy Fz work
N1 1.273 2.568 -0.995 0.029 0.012 0.020 0.165 -1.131 -0.204 0.006
C2 1.477 1.432 -1.167 0.016 0.001 -0.007 -0.177 1.691 0.323 0.002
C3 1.704 0.012 -1.274 0.019 0.025 -0.011 0.202 -1.336 0.492 0.017
C4 0.519 -0.797 -0.684 0.018 -0.014 -0.007 -0.756 2.470 -0.282 0.023
O5 -0.609 -0.515 -1.514 0.003 -0.011 -0.034 1.372 0.005 0.190 0.001
C6 0.321 -0.336 0.776 -0.006 0.029 -0.007 0.049 -0.232 -0.571 0.002
O7 1.093 -0.721 1.607 -0.003 0.023 -0.022 0.512 -0.214 0.625 0.010
C8 -0.781 0.631 1.173 0.027 0.039 0.030 -1.808 -1.335 -3.580 0.104
N9 -2.053 -0.188 1.416 -0.011 0.012 -0.012 0.177 -1.225 -0.081 0.008
O10 -2.254 -1.212 0.702 -0.002 -0.029 -0.015 0.461 1.725 0.833 0.032
O11 -2.766 0.157 2.333 -0.005 -0.015 0.006 0.122 0.009 -0.402 0.002
H12 1.785 -0.286 -2.316 -0.016 0.003 -0.007 0.141 0.080 -0.066 0.001
H13 2.625 -0.290 -0.724 0.031 -0.019 -0.002 -0.589 0.387 -0.455 0.012
H14 0.807 -1.811 -0.673 0.052 0.034 -0.002 0.126 -1.320 0.030 0.019
H15 -1.338 -0.963 -1.108 0.034 -0.011 -0.016 -0.855 -0.400 0.297 0.015
H16 -1.070 1.287 0.316 -0.017 0.030 -0.001 0.396 -0.343 0.711 0.009
H17 -0.558 1.152 2.023 0.008 0.011 -0.021 0.463 1.170 2.142 0.014

Sum of the work: 0.277 eV. Energy above the relaxed shape: 0.276 eV

CS[C@H](Cl)CCC(F)F

atom x y z dx dy dz Fx Fy Fz work
C1 2.350 2.502 0.208 0.059 0.070 -0.134 -7.854 -33.557 21.592 2.853
S2 0.666 1.701 -0.323 -0.181 0.063 0.055 2.050 1.434 -1.775 0.189
C3 0.526 0.334 0.703 -0.104 0.028 -0.098 1.276 0.114 5.922 0.355
Cl4 2.079 -0.699 0.919 0.071 0.164 0.147 -0.839 0.241 -0.628 0.056
C5 -0.757 -0.480 0.603 -0.076 -0.057 0.040 5.850 -3.195 -5.134 0.234
C6 -0.781 -1.085 -0.856 0.014 -0.041 -0.033 -2.362 3.636 -1.698 0.063
C7 -2.116 -1.776 -1.170 -0.015 -0.013 -0.157 2.146 8.575 18.778 1.546
F8 -2.183 -2.634 -0.089 0.068 0.106 -0.014 -0.338 -1.524 -0.670 0.088
F9 -3.268 -0.991 -0.879 -0.121 -0.086 -0.026 1.639 -0.030 -1.276 0.081
H10 2.034 2.858 1.511 -0.050 0.096 0.154 0.978 -1.043 -3.586 0.351
H11 2.385 3.158 -0.095 -0.124 -0.141 0.183 2.355 35.812 -17.581 4.279
H12 3.142 1.903 0.386 0.002 0.149 0.057 2.216 -2.033 -0.373 0.160
H13 0.519 0.850 1.818 -0.133 0.129 0.013 0.001 -1.490 -2.406 0.112
H14 -0.860 -1.276 1.235 -0.082 -0.078 -0.086 0.192 -1.585 2.090 0.036
H15 -1.382 0.207 0.736 0.106 -0.089 0.023 -5.991 5.094 0.982 0.533
H16 0.045 -1.777 -0.882 0.035 -0.018 0.107 0.193 -0.117 -0.804 0.039
H17 -0.803 -0.170 -1.665 -0.079 0.113 -0.064 0.978 -2.215 1.820 0.222
H18 -2.240 -2.165 -1.909 -0.038 0.064 0.083 -2.490 -8.116 -15.253 0.845

Sum of the work: 12.041 eV. Energy above the relaxed shape: 10.070 eV